**Calculated electron affinities of radicals (gas phase, 298.15 K, ±1.8 kJ/mol)**

radical	anion	electron affinity (kJ/mol)
C=CCPC[S]	C=CCPC[S-]	220
C=CP[CH]C(N)=O	C=CP[CH-]C(N)=O	208
C=CPCC([NH])=O	C=CPCC([NH-])=O	293
C=CPCCC[O]	C=CPCCC[O-]	212
C=CPC[S]	C=CPC[S-]	217
[CH2]C(=O)OCPC#CC	[CH2-]C(=O)OCPC#CC	188
[CH2]C(=O)CCP	[CH2-]C(=O)CCP	196
CC(=O)[CH]CP	CC(=O)[CH-]CP	177
CC(=O)[CH]CPC#N	CC(=O)[CH-]CPC#N	248
CC(=O)[CH]CPC(=O)O	CC(=O)[CH-]CPC(=O)O	216
[CH2]C(=O)CCPC=O	[CH2-]C(=O)CCPC=O	226
CC(=O)[CH]CPC=O	CC(=O)[CH-]CPC=O	206